Reaction enthalpies from bond strengths, calculated (gas phase, 298.15 K, bond dissociation enthalpies in kJ/mol, machine-learned potential, ±2 kJ/mol):

C#CC=CC=CN + F -> C#CC=CF + C=CN
Broken: C-C in C#CC=CC=CN 512, F-H in F 570
Formed: C-F in C#CC=CF 524, C-H in C=CN 472
ΔH = 1082 - 996 = 86 kJ/mol

C=C(C)C=CC=CN + ClCl -> NC=CCl + C=C(C)C=CCl
Broken: C-C in C=C(C)C=CC=CN 498, Cl-Cl in ClCl 242
Formed: C-Cl in NC=CCl 411, C-Cl in C=C(C)C=CCl 398
ΔH = 740 - 809 = -69 kJ/mol

C#CC=CC=CC#C + CCl -> C#CC=CC=CC + C#CCl
Broken: C-C in C#CC=CC=CC#C 585, C-Cl in CCl 350
Formed: C-C in C#CC=CC=CC 430, C-Cl in C#CCl 459
ΔH = 935 - 889 = 46 kJ/mol

C#CC=CC=CC=C + C -> C#CC=CC=CC + C=C
Broken: C-C in C#CC=CC=CC=C 493, C-H in C 438
Formed: C-C in C#CC=CC=CC 430, C-H in C=C 462
ΔH = 931 - 892 = 39 kJ/mol

C#CC=CC=CC=O + OO -> O + C#CC=CC=CC(=O)O
Broken: H-C in C#CC=CC=CC=O 379, O-O in OO 210
Formed: H-O in O 496, C-O in C#CC=CC=CC(=O)O 455
ΔH = 589 - 951 = -362 kJ/mol

C#CC=CC=CCC + [H][H] -> C#CC=CC=C + CC
Broken: C-C in C#CC=CC=CCC 424, H-H in [H][H] 435
Formed: C-H in C#CC=CC=C 467, C-H in CC 423
ΔH = 859 - 890 = -31 kJ/mol

C#CCC=CC=C + BrBr -> C#CCC=CBr + C=CBr
Broken: C-C in C#CCC=CC=C 489, Br-Br in BrBr 192
Formed: C-Br in C#CCC=CBr 339, C-Br in C=CBr 334
ΔH = 681 - 673 = 8 kJ/mol